# Bond dissociation enthalpies (calculated, isolated molecules, 298.15 K, ±0.5 kcal/mol)

## C=COCC=CCF

{"bond": "C-H", "radicals_formed": "[CH]=COCC=CCF + hydrogen atom ([H])", "bond_dissociation_enthalpy_kcal_per_mol": 113.3}
{"bond": "C-H", "radicals_formed": "C=COCC=[C]CF + hydrogen atom ([H])", "bond_dissociation_enthalpy_kcal_per_mol": 111.1}
{"bond": "C-H", "radicals_formed": "C=COC[C]=CCF + hydrogen atom ([H])", "bond_dissociation_enthalpy_kcal_per_mol": 110.6}
{"bond": "C-H", "radicals_formed": "C=[C]OCC=CCF + hydrogen atom ([H])", "bond_dissociation_enthalpy_kcal_per_mol": 110.0}
{"bond": "C-C", "radicals_formed": "[CH]=CCOC=C + [CH2]F", "bond_dissociation_enthalpy_kcal_per_mol": 103.0}
{"bond": "C-O", "radicals_formed": "vinyl radical ([CH]=C) + [O]CC=CCF", "bond_dissociation_enthalpy_kcal_per_mol": 100.7}
{"bond": "C-C", "radicals_formed": "[CH2]OC=C + [CH]=CCF", "bond_dissociation_enthalpy_kcal_per_mol": 100.0}
{"bond": "C-F", "radicals_formed": "[CH2]C=CCOC=C + fluorine atom ([F])", "bond_dissociation_enthalpy_kcal_per_mol": 97.7}
{"bond": "C-H", "radicals_formed": "C=COCC=C[CH]F + hydrogen atom ([H])", "bond_dissociation_enthalpy_kcal_per_mol": 85.1}
{"bond": "C-H", "radicals_formed": "C=CO[CH]C=CCF + hydrogen atom ([H])", "bond_dissociation_enthalpy_kcal_per_mol": 83.2}
{"bond": "C-O", "radicals_formed": "C=C[O] + [CH2]C=CCF", "bond_dissociation_enthalpy_kcal_per_mol": 50.9}

## C=COCC=CCN

{"bond": "C-H", "radicals_formed": "[CH]=COCC=CCN + hydrogen atom ([H])", "bond_dissociation_enthalpy_kcal_per_mol": 112.9}
{"bond": "C-H", "radicals_formed": "C=COC[C]=CCN + hydrogen atom ([H])", "bond_dissociation_enthalpy_kcal_per_mol": 110.4}
{"bond": "C-H", "radicals_formed": "C=[C]OCC=CCN + hydrogen atom ([H])", "bond_dissociation_enthalpy_kcal_per_mol": 109.8}
{"bond": "C-H", "radicals_formed": "C=COCC=[C]CN + hydrogen atom ([H])", "bond_dissociation_enthalpy_kcal_per_mol": 109.1}
{"bond": "N-H", "radicals_formed": "C=COCC=CC[NH] + hydrogen atom ([H])", "bond_dissociation_enthalpy_kcal_per_mol": 101.2}
{"bond": "C-O", "radicals_formed": "vinyl radical ([CH]=C) + NCC=CC[O]", "bond_dissociation_enthalpy_kcal_per_mol": 101.1}
{"bond": "C-C", "radicals_formed": "[CH2]OC=C + [CH]=CCN", "bond_dissociation_enthalpy_kcal_per_mol": 99.4}
{"bond": "C-C", "radicals_formed": "[CH]=CCOC=C + [CH2]N", "bond_dissociation_enthalpy_kcal_per_mol": 94.2}
{"bond": "C-H", "radicals_formed": "C=CO[CH]C=CCN + hydrogen atom ([H])", "bond_dissociation_enthalpy_kcal_per_mol": 83.3}
{"bond": "C-H", "radicals_formed": "C=COCC=C[CH]N + hydrogen atom ([H])", "bond_dissociation_enthalpy_kcal_per_mol": 77.4}
{"bond": "C-N", "radicals_formed": "[CH2]C=CCOC=C + amino radical ([NH2])", "bond_dissociation_enthalpy_kcal_per_mol": 71.2}
{"bond": "C-O", "radicals_formed": "C=C[O] + [CH2]C=CCN", "bond_dissociation_enthalpy_kcal_per_mol": 50.8}

## C=COCC=CCOC

{"bond": "C-H", "radicals_formed": "[CH]=COCC=CCOC + hydrogen atom ([H])", "bond_dissociation_enthalpy_kcal_per_mol": 113.0}
{"bond": "C-H", "radicals_formed": "C=COC[C]=CCOC + hydrogen atom ([H])", "bond_dissociation_enthalpy_kcal_per_mol": 110.4}
{"bond": "C-H", "radicals_formed": "C=COCC=[C]COC + hydrogen atom ([H])", "bond_dissociation_enthalpy_kcal_per_mol": 109.9}
{"bond": "C-H", "radicals_formed": "C=[C]OCC=CCOC + hydrogen atom ([H])", "bond_dissociation_enthalpy_kcal_per_mol": 109.4}
{"bond": "C-O", "radicals_formed": "vinyl radical ([CH]=C) + COCC=CC[O]", "bond_dissociation_enthalpy_kcal_per_mol": 100.3}
{"bond": "C-C", "radicals_formed": "[CH2]OC=C + [CH]=CCOC", "bond_dissociation_enthalpy_kcal_per_mol": 99.4}
{"bond": "C-C", "radicals_formed": "[CH]=CCOC=C + [CH2]OC", "bond_dissociation_enthalpy_kcal_per_mol": 97.7}
{"bond": "C-H", "radicals_formed": "[CH2]OCC=CCOC=C + hydrogen atom ([H])", "bond_dissociation_enthalpy_kcal_per_mol": 96.4}
{"bond": "C-O", "radicals_formed": "C=COCC=CC[O] + methyl radical ([CH3])", "bond_dissociation_enthalpy_kcal_per_mol": 83.2}
{"bond": "C-H", "radicals_formed": "C=CO[CH]C=CCOC + hydrogen atom ([H])", "bond_dissociation_enthalpy_kcal_per_mol": 83.0}
{"bond": "C-H", "radicals_formed": "C=COCC=C[CH]OC + hydrogen atom ([H])", "bond_dissociation_enthalpy_kcal_per_mol": 80.7}
{"bond": "C-O", "radicals_formed": "[CH2]C=CCOC=C + methoxy radical (C[O])", "bond_dissociation_enthalpy_kcal_per_mol": 70.5}
{"bond": "C-O", "radicals_formed": "C=C[O] + [CH2]C=CCOC", "bond_dissociation_enthalpy_kcal_per_mol": 50.7}

## C=COCC=CCl

{"bond": "C-H", "radicals_formed": "[CH]=COCC=CCl + hydrogen atom ([H])", "bond_dissociation_enthalpy_kcal_per_mol": 113.2}
{"bond": "C-H", "radicals_formed": "C=COC[C]=CCl + hydrogen atom ([H])", "bond_dissociation_enthalpy_kcal_per_mol": 110.5}
{"bond": "C-H", "radicals_formed": "C=[C]OCC=CCl + hydrogen atom ([H])", "bond_dissociation_enthalpy_kcal_per_mol": 110.4}
{"bond": "C-H", "radicals_formed": "C=COCC=[C]Cl + hydrogen atom ([H])", "bond_dissociation_enthalpy_kcal_per_mol": 109.4}
{"bond": "C-O", "radicals_formed": "vinyl radical ([CH]=C) + [O]CC=CCl", "bond_dissociation_enthalpy_kcal_per_mol": 101.1}
{"bond": "C-C", "radicals_formed": "[CH2]OC=C + [CH]=CCl", "bond_dissociation_enthalpy_kcal_per_mol": 100.0}
{"bond": "C-Cl", "radicals_formed": "[CH]=CCOC=C + chlorine atom ([Cl])", "bond_dissociation_enthalpy_kcal_per_mol": 95.5}
{"bond": "C-H", "radicals_formed": "C=CO[CH]C=CCl + hydrogen atom ([H])", "bond_dissociation_enthalpy_kcal_per_mol": 82.0}
{"bond": "C-O", "radicals_formed": "C=C[O] + [CH2]C=CCl", "bond_dissociation_enthalpy_kcal_per_mol": 48.9}

## C=COCC=CF

{"bond": "C-F", "radicals_formed": "[CH]=CCOC=C + fluorine atom ([F])", "bond_dissociation_enthalpy_kcal_per_mol": 124.0}
{"bond": "C-H", "radicals_formed": "[CH]=COCC=CF + hydrogen atom ([H])", "bond_dissociation_enthalpy_kcal_per_mol": 113.5}
{"bond": "C-H", "radicals_formed": "C=COC[C]=CF + hydrogen atom ([H])", "bond_dissociation_enthalpy_kcal_per_mol": 113.4}
{"bond": "C-H", "radicals_formed": "C=COCC=[C]F + hydrogen atom ([H])", "bond_dissociation_enthalpy_kcal_per_mol": 112.9}
{"bond": "C-H", "radicals_formed": "C=[C]OCC=CF + hydrogen atom ([H])", "bond_dissociation_enthalpy_kcal_per_mol": 110.1}
{"bond": "C-C", "radicals_formed": "[CH2]OC=C + [CH]=CF", "bond_dissociation_enthalpy_kcal_per_mol": 102.1}
{"bond": "C-O", "radicals_formed": "vinyl radical ([CH]=C) + [O]CC=CF", "bond_dissociation_enthalpy_kcal_per_mol": 101.1}
{"bond": "C-H", "radicals_formed": "C=CO[CH]C=CF + hydrogen atom ([H])", "bond_dissociation_enthalpy_kcal_per_mol": 83.6}
{"bond": "C-O", "radicals_formed": "C=C[O] + [CH2]C=CF", "bond_dissociation_enthalpy_kcal_per_mol": 49.9}

## C=COCC=CN

{"bond": "C-H", "radicals_formed": "[CH]=COCC=CN + hydrogen atom ([H])", "bond_dissociation_enthalpy_kcal_per_mol": 112.7}
{"bond": "C-H", "radicals_formed": "C=COC[C]=CN + hydrogen atom ([H])", "bond_dissociation_enthalpy_kcal_per_mol": 111.9}
{"bond": "C-H", "radicals_formed": "C=[C]OCC=CN + hydrogen atom ([H])", "bond_dissociation_enthalpy_kcal_per_mol": 109.8}
{"bond": "C-H", "radicals_formed": "C=COCC=[C]N + hydrogen atom ([H])", "bond_dissociation_enthalpy_kcal_per_mol": 107.9}
{"bond": "C-N", "radicals_formed": "[CH]=CCOC=C + amino radical ([NH2])", "bond_dissociation_enthalpy_kcal_per_mol": 103.4}
{"bond": "C-C", "radicals_formed": "[CH2]OC=C + [CH]=CN", "bond_dissociation_enthalpy_kcal_per_mol": 101.1}
{"bond": "C-O", "radicals_formed": "vinyl radical ([CH]=C) + NC=CC[O]", "bond_dissociation_enthalpy_kcal_per_mol": 99.2}
{"bond": "N-H", "radicals_formed": "C=COCC=C[NH] + hydrogen atom ([H])", "bond_dissociation_enthalpy_kcal_per_mol": 89.3}
{"bond": "C-H", "radicals_formed": "C=CO[CH]C=CN + hydrogen atom ([H])", "bond_dissociation_enthalpy_kcal_per_mol": 81.6}
{"bond": "C-O", "radicals_formed": "C=C[O] + [CH2]C=CN", "bond_dissociation_enthalpy_kcal_per_mol": 48.7}

## C=COCC=COC

{"bond": "C-H", "radicals_formed": "[CH]=COCC=COC + hydrogen atom ([H])", "bond_dissociation_enthalpy_kcal_per_mol": 112.7}
{"bond": "C-H", "radicals_formed": "C=COC[C]=COC + hydrogen atom ([H])", "bond_dissociation_enthalpy_kcal_per_mol": 111.3}
{"bond": "C-H", "radicals_formed": "C=COCC=[C]OC + hydrogen atom ([H])", "bond_dissociation_enthalpy_kcal_per_mol": 110.0}
{"bond": "C-H", "radicals_formed": "C=[C]OCC=COC + hydrogen atom ([H])", "bond_dissociation_enthalpy_kcal_per_mol": 109.5}
{"bond": "C-O", "radicals_formed": "[CH]=CCOC=C + methoxy radical (C[O])", "bond_dissociation_enthalpy_kcal_per_mol": 101.6}
{"bond": "C-O", "radicals_formed": "vinyl radical ([CH]=C) + COC=CC[O]", "bond_dissociation_enthalpy_kcal_per_mol": 101.3}
{"bond": "C-C", "radicals_formed": "[CH2]OC=C + [CH]=COC", "bond_dissociation_enthalpy_kcal_per_mol": 100.4}
{"bond": "C-H", "radicals_formed": "[CH2]OC=CCOC=C + hydrogen atom ([H])", "bond_dissociation_enthalpy_kcal_per_mol": 99.7}
{"bond": "C-H", "radicals_formed": "C=CO[CH]C=COC + hydrogen atom ([H])", "bond_dissociation_enthalpy_kcal_per_mol": 84.7}
{"bond": "C-O", "radicals_formed": "C=COCC=C[O] + methyl radical ([CH3])", "bond_dissociation_enthalpy_kcal_per_mol": 61.9}
{"bond": "C-O", "radicals_formed": "C=C[O] + [CH2]C=COC", "bond_dissociation_enthalpy_kcal_per_mol": 50.8}

## C=COCC=CP(C)C

{"bond": "C-H", "radicals_formed": "[CH]=COCC=CP(C)C + hydrogen atom ([H])", "bond_dissociation_enthalpy_kcal_per_mol": 112.9}
{"bond": "C-H", "radicals_formed": "C=[C]OCC=CP(C)C + hydrogen atom ([H])", "bond_dissociation_enthalpy_kcal_per_mol": 111.1}
{"bond": "C-H", "radicals_formed": "C=COC[C]=CP(C)C + hydrogen atom ([H])", "bond_dissociation_enthalpy_kcal_per_mol": 108.4}
{"bond": "C-H", "radicals_formed": "C=COCC=[C]P(C)C + hydrogen atom ([H])", "bond_dissociation_enthalpy_kcal_per_mol": 102.5}
{"bond": "C-O", "radicals_formed": "vinyl radical ([CH]=C) + CP(C)C=CC[O]", "bond_dissociation_enthalpy_kcal_per_mol": 101.4}
{"bond": "C-H", "radicals_formed": "[CH2]P(C)C=CCOC=C + hydrogen atom ([H])", "bond_dissociation_enthalpy_kcal_per_mol": 98.2}
{"bond": "C-C", "radicals_formed": "[CH2]OC=C + [CH]=CP(C)C", "bond_dissociation_enthalpy_kcal_per_mol": 98.0}
{"bond": "C-P", "radicals_formed": "[CH]=CCOC=C + C[P]C", "bond_dissociation_enthalpy_kcal_per_mol": 85.2}
{"bond": "C-H", "radicals_formed": "C=CO[CH]C=CP(C)C + hydrogen atom ([H])", "bond_dissociation_enthalpy_kcal_per_mol": 82.0}
{"bond": "C-P", "radicals_formed": "C=COCC=C[P]C + methyl radical ([CH3])", "bond_dissociation_enthalpy_kcal_per_mol": 70.1}
{"bond": "C-O", "radicals_formed": "C=C[O] + [CH2]C=CP(C)C", "bond_dissociation_enthalpy_kcal_per_mol": 50.3}